Bonds broken and formed, calculated (gas phase, 298.15 K, bond dissociation enthalpies in kJ/mol, ±1.9 kJ/mol):

COCCSSC + ammonia, N → COCN + dimethyl disulfide, CSSC; broken C-C in COCCSSC 339.2, N-H in ammonia, N 448.6; formed C-N in COCN 367.7, C-H in dimethyl disulfide, CSSC 398.3; ΔH 787.8 - 766.0 = 21.8 kJ/mol